# Calculated conformers (gas phase, atoms numbered as in the SMILES, hydrogens last, from a machine-learned potential, ±0.1 kcal/mol)

## COc1cc(F)[nH]n1

| conformer | shape | ΔE (kcal/mol) |
| --- | --- | --- |
| 1 | C1-O2-C3-C4 179° | 0.00 |
| 2 | C1-O2-C3-C4 1° | 2.98 |

13
COc1cc(F)[nH]n1 conformer 1, 0.00 kcal/mol
C 2.159 -0.617 0.674
O 1.319 -0.678 -0.475
C 0.103 -0.145 -0.304
C -0.878 -0.092 -1.324
C -1.917 0.522 -0.685
F -3.118 0.852 -1.120
N -1.567 0.796 0.579
N -0.293 0.383 0.841
H 2.330 0.417 0.968
H 3.091 -1.088 0.382
H 1.707 -1.150 1.508
H -0.823 -0.441 -2.336
H -2.113 1.241 1.290

13
COc1cc(F)[nH]n1 conformer 2, 2.98 kcal/mol
C 0.920 1.202 -1.669
O 1.137 -0.112 -1.185
C 0.363 -0.459 -0.144
C -0.634 0.311 0.511
C -1.073 -0.556 1.476
F -2.000 -0.405 2.404
N -0.396 -1.703 1.380
N 0.515 -1.666 0.368
H -0.106 1.325 -2.018
H 1.604 1.335 -2.499
H 1.134 1.943 -0.897
H -0.978 1.309 0.324
H -0.485 -2.523 1.948

## CC#C/C=C/C=N\S(C)(=O)=O

| conformer | shape | ΔE (kcal/mol) |
| --- | --- | --- |
| 1 | C4-C5-C6-N7 -179°; C6-N7-S8-C9 180° | 0.00 |
| 2 | C4-C5-C6-N7 180°; C6-N7-S8-C9 -180° | 0.00 |
| 3 | C4-C5-C6-N7 27°; C6-N7-S8-C9 168° | 4.62 |

## CC#C/C=C\C=N/S(C)(=O)=O

| conformer | shape | ΔE (kcal/mol) |
| --- | --- | --- |
| 1 | C4-C5-C6-N7 -180°; C6-N7-S8-C9 179° | 0.00 |
| 2 | C4-C5-C6-N7 179°; C6-N7-S8-C9 -180° | 0.00 |

## FC(F)[C@@]1(/N=N/c2cccnn2)CCOCCCN1

| conformer | shape | ΔE (kcal/mol) |
| --- | --- | --- |
| 1 | F1-C2-C4-N5 64°; C2-C4-N5-N6 -112°; N5-N6-C7-C8 -23° | 0.00 |
| 2 | F1-C2-C4-N5 -170°; C2-C4-N5-N6 -117°; N5-N6-C7-C8 -135° | 1.81 |
| 3 | F1-C2-C4-N5 -166°; C2-C4-N5-N6 -114°; N5-N6-C7-C8 141° | 2.11 |
| 4 | F1-C2-C4-N5 -177°; C2-C4-N5-N6 -75°; N5-N6-C7-C8 -16° | 2.32 |
| 5 | F1-C2-C4-N5 68°; C2-C4-N5-N6 -115°; N5-N6-C7-C8 -139° | 2.84 |

## C=CCC/C=C/SC

| conformer | shape | ΔE (kcal/mol) |
| --- | --- | --- |
| 1 | C1-C2-C3-C4 120°; C2-C3-C4-C5 66°; C3-C4-C5-C6 -119°; C5-C6-S7-C8 -140° | 0.00 |
| 2 | C1-C2-C3-C4 119°; C2-C3-C4-C5 66°; C3-C4-C5-C6 -113°; C5-C6-S7-C8 142° | 0.01 |
| 3 | C1-C2-C3-C4 119°; C2-C3-C4-C5 -66°; C3-C4-C5-C6 117°; C5-C6-S7-C8 -139° | 0.29 |
| 4 | C1-C2-C3-C4 -120°; C2-C3-C4-C5 -66°; C3-C4-C5-C6 118°; C5-C6-S7-C8 176° | 0.46 |
| 5 | C1-C2-C3-C4 118°; C2-C3-C4-C5 177°; C3-C4-C5-C6 118°; C5-C6-S7-C8 180° | 0.47 |

## C=CCC/C=C\SC

| conformer | shape | ΔE (kcal/mol) |
| --- | --- | --- |
| 1 | C1-C2-C3-C4 6°; C2-C3-C4-C5 70°; C3-C4-C5-C6 -136°; C5-C6-S7-C8 157° | 0.00 |
| 2 | C1-C2-C3-C4 119°; C2-C3-C4-C5 179°; C3-C4-C5-C6 -111°; C5-C6-S7-C8 169° | 0.19 |
| 3 | C1-C2-C3-C4 117°; C2-C3-C4-C5 178°; C3-C4-C5-C6 107°; C5-C6-S7-C8 178° | 0.19 |
| 4 | C1-C2-C3-C4 -119°; C2-C3-C4-C5 65°; C3-C4-C5-C6 109°; C5-C6-S7-C8 178° | 0.27 |
| 5 | C1-C2-C3-C4 -120°; C2-C3-C4-C5 65°; C3-C4-C5-C6 120°; C5-C6-S7-C8 178° | 0.29 |